## Bond dissociation enthalpy by substituent, calculated (gas phase, 298.15 K, machine-learned potential, ±1.9 kJ/mol)

substituent: molecule | product | bond dissociation enthalpy (kJ/mol)
- methylthio: CSC(C)(C)CCO | CS[C](C)C + [CH2]CO | 342.5
- benzyl: CC(C)(CCO)Cc1ccccc1 | C[C](C)Cc1ccccc1 + [CH2]CO | 356.3
- formyl: CC(C)(C=O)CCO | C[C](C)C=O + [CH2]CO | 320.1
- isopropyl: CC(C)C(C)(C)CCO | C[C](C)C(C)C + [CH2]CO | 350.9
- carbamoyl: CC(C)(CCO)C(N)=O | C[C](C)C(N)=O + [CH2]CO | 344.1
- hydroxymethyl: CC(C)(CO)CCO | C[C](C)CO + [CH2]CO | 372.2
- fluoro: CC(C)(F)CCO | C[C](C)F + [CH2]CO | 378.1
- carboxy: CC(C)(CCO)C(=O)O | C[C](C)C(=O)O + [CH2]CO | 335.4
- methylsulfonyl: CC(C)(CCO)S(C)(=O)=O | C[C](C)S(C)(=O)=O + [CH2]CO | 371.5
- acetoxy: CC(=O)OC(C)(C)CCO | C[C](C)OC(C)=O + [CH2]CO | 369.7
- acetamido: CC(=O)NC(C)(C)CCO | C[C](C)NC(C)=O + [CH2]CO | 358.4
- cyclopropyl: CC(C)(CCO)C1CC1 | C[C](C)C1CC1 + [CH2]CO | 352.2
- dimethylamino: CN(C)C(C)(C)CCO | C[C](C)N(C)C + [CH2]CO | 347.0
- vinyl: C=CC(C)(C)CCO | C=C[C](C)C + [CH2]CO | 300.2
- H: CC(C)CCO | C[CH]C + [CH2]CO | 365.3
- methyl: CC(C)(C)CCO | C[C](C)C + [CH2]CO | 357.2
- mercapto: CC(C)(S)CCO | C[C](C)S + [CH2]CO | 348.4
- ethyl: CCC(C)(C)CCO | CC[C](C)C + [CH2]CO | 356.6
- methoxy: COC(C)(C)CCO | CO[C](C)C + [CH2]CO | 361.6
- chloro: CC(C)(Cl)CCO | C[C](C)Cl + [CH2]CO | 362.4

- ethynyl: C#CCC(C)COC | C#C[CH]C(C)COC + [H] | 375.9
- methoxy: COCC(C)COC | CO[CH]C(C)COC + [H] | 399.9
- cyclopropyl: COCC(C)CC1CC1 | COCC(C)[CH]C1CC1 + [H] | 409.0
- vinyl: C=CCC(C)COC | C=C[CH]C(C)COC + [H] | 360.3
- methylthio: COCC(C)CSC | COCC(C)[CH]SC + [H] | 390.3
- carboxy: COCC(C)CC(=O)O | COCC(C)[CH]C(=O)O + [H] | 396.2
- mercapto: COCC(C)CS | COCC(C)[CH]S + [H] | 394.0
- methyl: CCC(C)COC | C[CH]C(C)COC + [H] | 412.7
- fluoro: COCC(C)CF | COCC(C)[CH]F + [H] | 420.2
- ethyl: CCCC(C)COC | CC[CH]C(C)COC + [H] | 414.1
- phenyl: COCC(C)Cc1ccccc1 | COCC(C)[CH]c1ccccc1 + [H] | 372.3
- acetamido: COCC(C)CNC(C)=O | COCC(C)[CH]NC(C)=O + [H] | 392.0
- nitro: COCC(C)C[N+](=O)[O-] | COCC(C)[CH][N+](=O)[O-] + [H] | 408.0
- methoxycarbonyl: COCC(C)CC(=O)OC | COCC(C)[CH]C(=O)OC + [H] | 396.6
- dimethylamino: COCC(C)CN(C)C | COCC(C)[CH]N(C)C + [H] | 385.2
- formyl: COCC(C)CC=O | COCC(C)[CH]C=O + [H] | 381.5
- chloro: COCC(C)CCl | COCC(C)[CH]Cl + [H] | 412.7
- benzyl: COCC(C)CCc1ccccc1 | COCC(C)[CH]Cc1ccccc1 + [H] | 413.9
- amino: COCC(C)CN | COCC(C)[CH]N + [H] | 384.0
- isopropyl: COCC(C)CC(C)C | COCC(C)[CH]C(C)C + [H] | 415.7

- aminomethyl: aminomethylcyclohexane (NCC1CCCCC1) | NCC1CC[CH]CC1 + [H] | 414.5
- carbamoyl: carbamoylcyclohexane (NC(=O)C1CCCCC1) | NC(=O)C1CC[CH]CC1 + [H] | 415.2
- chloromethyl: chloromethylcyclohexane (ClCC1CCCCC1) | ClCC1CC[CH]CC1 + [H] | 414.6
- 4-fluorophenyl: (4-fluorophenyl)cyclohexane (Fc1ccc(C2CCCCC2)cc1) | Fc1ccc(C2CC[CH]CC2)cc1 + [H] | 414.6
- 4-methylphenyl: (4-methylphenyl)cyclohexane (Cc1ccc(C2CCCCC2)cc1) | Cc1ccc(C2CC[CH]CC2)cc1 + [H] | 414.4
- acetyl: acetylcyclohexane (CC(=O)C1CCCCC1) | CC(=O)C1CC[CH]CC1 + [H] | 414.2
- 2-hydroxyethyl: (2-hydroxyethyl)cyclohexane (OCCC1CCCCC1) | OCCC1CC[CH]CC1 + [H] | 415.0
- methoxymethyl: methoxymethylcyclohexane (COCC1CCCCC1) | COCC1CC[CH]CC1 + [H] | 414.5
- propynyl: propynylcyclohexane (CC#CC1CCCCC1) | CC#CC1CC[CH]CC1 + [H] | 413.9
- methylsulfonyl: methylsulfonylcyclohexane (CS(=O)(=O)C1CCCCC1) | CS(=O)(=O)C1CC[CH]CC1 + [H] | 415.8
- methoxy: methoxycyclohexane (COC1CCCCC1) | COC1CC[CH]CC1 + [H] | 415.1
- methyl: methylcyclohexane (CC1CCCCC1) | CC1CC[CH]CC1 + [H] | 414.3
- 4-chlorophenyl: (4-chlorophenyl)cyclohexane (Clc1ccc(C2CCCCC2)cc1) | Clc1ccc(C2CC[CH]CC2)cc1 + [H] | 414.6
- H: cyclohexane (C1CCCCC1) | [CH]1CCCCC1 + [H] | 414.1
- hydroxymethyl: hydroxymethylcyclohexane (OCC1CCCCC1) | OCC1CC[CH]CC1 + [H] | 414.4
- isopropenyl: isopropenylcyclohexane (C=C(C)C1CCCCC1) | C=C(C)C1CC[CH]CC1 + [H] | 414.3
- methylthio: methylthiocyclohexane (CSC1CCCCC1) | CSC1CC[CH]CC1 + [H] | 415.0
- cyanomethyl: cyanomethylcyclohexane (N#CCC1CCCCC1) | N#CCC1CC[CH]CC1 + [H] | 414.8
- chloro: chlorocyclohexane (ClC1CCCCC1) | ClC1CC[CH]CC1 + [H] | 415.6
- cyclobutyl: cyclobutylcyclohexane (C1CCC(C2CCC2)CC1) | [CH]1CCC(C2CCC2)CC1 + [H] | 414.3